# Computed bond dissociation enthalpy by substituent (isolated molecules, 298.15 K, from a machine-learned potential, ±2 kJ/mol)

substituent      molecule                   product                           bond dissociation enthalpy (kJ/mol)
methoxy          COc1ccc(C2CC2)o1           COc1c[c]c(C2CC2)o1 + [H]          499.7
aminomethyl      NCc1ccc(C2CC2)o1           NCc1c[c]c(C2CC2)o1 + [H]          500.1
ethyl            CCc1ccc(C2CC2)o1           CCc1c[c]c(C2CC2)o1 + [H]          500.2
carbamoyl        NC(=O)c1ccc(C2CC2)o1       NC(=O)c1c[c]c(C2CC2)o1 + [H]      501.8
phenyl           c1ccc(-c2ccc(C3CC3)o2)cc1  [c]1cc(-c2ccccc2)oc1C1CC1 + [H]   502.2
carboxy          O=C(O)c1ccc(C2CC2)o1       O=C(O)c1c[c]c(C2CC2)o1 + [H]      503.5
methoxycarbonyl  COC(=O)c1ccc(C2CC2)o1      COC(=O)c1c[c]c(C2CC2)o1 + [H]     503.5
methylsulfonyl   CS(=O)(=O)c1ccc(C2CC2)o1   CS(=O)(=O)c1c[c]c(C2CC2)o1 + [H]  503.9